**Calculated reaction thermochemistry (isolated molecules, 298.15 K, machine-learned potential, ±0.8 kcal/mol)**

reaction,ΔH (kcal/mol),Gibbs energy of reaction (kcal/mol),log10 K
Nc1ccc2nc(CO)[nH]c2c1 + ClCl ⇌ Nc1cc2[nH]c(CO)nc2cc1Cl + Cl,-29.9,-29.1,21.4
Nc1ccc2nc(CO)[nH]c2c1 + ClCl ⇌ Nc1cc(Cl)c2nc(CO)[nH]c2c1 + Cl,-28.5,-28.0,20.5
Nc1ccc2nc(CO)[nH]c2c1 + O[N+](=O)[O-] ⇌ Nc1ccc2nc(CO)[nH]c2c1[N+](=O)[O-] + O,-35.9,-34.0,24.9
Nc1ccc2nc(CO)[nH]c2c1 ⇌ Nc1ccc2nc(C=O)[nH]c2c1 + [H][H],14.5,6.3,-4.6
Nc1ccc2nc(Cc3ccccc3)[nH]c2c1 + ClCl ⇌ Nc1ccc2nc(C(Cl)c3ccccc3)[nH]c2c1 + Cl,-27.1,-26.3,19.3
Nc1ccc2nc(Cc3ccccc3)[nH]c2c1 + O[N+](=O)[O-] ⇌ Nc1cc([N+](=O)[O-])c2nc(Cc3ccccc3)[nH]c2c1 + O,-26.8,-25.3,18.5
Nc1ccc2nc(Cc3ccccc3)[nH]c2c1 + O[N+](=O)[O-] ⇌ Nc1ccc2nc(Cc3ccccc3[N+](=O)[O-])[nH]c2c1 + O,-30.5,-28.3,20.8
Nc1ccc2nc(Cc3ccccc3)[nH]c2c1 + ClCl ⇌ Nc1ccc2nc(Cc3ccccc3Cl)[nH]c2c1 + Cl,-30.4,-29.4,21.6
Nc1ccc2nc(O)[nH]c2c1 + ClCl ⇌ Nc1cc(Cl)c2nc(O)[nH]c2c1 + Cl,-28.5,-28.1,20.6
Nc1ccc2nc(O)[nH]c2c1 + ClCl ⇌ Nc1cc2[nH]c(O)nc2cc1Cl + Cl,-30.0,-29.3,21.5
Nc1ccc2nc(O)[nH]c2c1 + O[N+](=O)[O-] ⇌ Nc1ccc2nc(O)[nH]c2c1[N+](=O)[O-] + O,-35.7,-33.6,24.7
Nc1ccc2nc(O)[nH]c2c1 + O[N+](=O)[O-] ⇌ Nc1cc([N+](=O)[O-])c2nc(O)[nH]c2c1 + O,-27.0,-25.6,18.7
Nc1ccc2nc(S)[nH]c2c1 + O[N+](=O)[O-] ⇌ Nc1cc2[nH]c(S)nc2cc1[N+](=O)[O-] + O,-31.7,-29.8,21.9
Nc1ccc2nc(S)[nH]c2c1 + ClCl ⇌ Nc1ccc2nc(S)[nH]c2c1Cl + Cl,-30.8,-30.1,22.1
Nc1ccc2nc(S)[nH]c2c1 + ClCl ⇌ Nc1cc2[nH]c(S)nc2cc1Cl + Cl,-29.9,-29.2,21.4
Nc1ccc2nc(S)[nH]c2c1 + O[N+](=O)[O-] ⇌ Nc1ccc2nc(S)[nH]c2c1[N+](=O)[O-] + O,-36.0,-34.0,24.9
Nc1ccc2nc[nH]c2c1 + O[N+](=O)[O-] ⇌ Nc1ccc2nc([N+](=O)[O-])[nH]c2c1 + O,-27.0,-25.6,18.7
Nc1ccc2nc[nH]c2c1 + ClCl ⇌ Nc1ccc2nc[nH]c2c1Cl + Cl,-30.9,-30.3,22.2
Nc1ccc2nc[nH]c2c1 + O[N+](=O)[O-] ⇌ Nc1cc2[nH]cnc2cc1[N+](=O)[O-] + O,-31.4,-29.7,21.8
Nc1ccc2nc[nH]c2c1 + ClCl ⇌ Nc1cc2[nH]cnc2cc1Cl + Cl,-29.9,-29.2,21.4
Nc1nc2ccc(-c3ccccc3)cc2[nH]1 + O[N+](=O)[O-] ⇌ Nc1nc2ccc(-c3ccccc3[N+](=O)[O-])cc2[nH]1 + O,-26.8,-25.3,18.6
Nc1nc2ccc(-c3ccccc3)cc2[nH]1 + O[N+](=O)[O-] ⇌ Nc1nc2ccc(-c3ccccc3)c([N+](=O)[O-])c2[nH]1 + O,-29.0,-27.2,19.9
Nc1nc2ccc(-c3ccccc3)cc2[nH]1 + ClCl ⇌ Nc1nc2cc(Cl)c(-c3ccccc3)cc2[nH]1 + Cl,-27.2,-26.7,19.6
Nc1nc2ccc(-c3ccccc3)cc2[nH]1 + ClCl ⇌ Nc1nc2c(Cl)cc(-c3ccccc3)cc2[nH]1 + Cl,-28.6,-28.1,20.6
Nc1nc2ccc(Br)cc2[nH]1 + O[N+](=O)[O-] ⇌ Nc1nc2ccc(Br)c([N+](=O)[O-])c2[nH]1 + O,-26.5,-24.7,18.1
Nc1nc2ccc(Br)cc2[nH]1 + ClCl ⇌ Nc1nc2ccc(Br)c(Cl)c2[nH]1 + Cl,-28.3,-27.7,20.3
Nc1nc2ccc(Br)cc2[nH]1 + ClCl ⇌ Nc1nc2cc(Cl)c(Br)cc2[nH]1 + Cl,-26.8,-26.2,19.2
Nc1nc2ccc(Br)cc2[nH]1 + Cl ⇌ Nc1nc2ccc(Cl)cc2[nH]1 + Br,1.2,1.2,-0.9
Nc1nc2ccc(C=O)cc2[nH]1 + O ⇌ Nc1nc2ccc(C(O)O)cc2[nH]1,-1.6,9.6,-7.0
Nc1nc2ccc(C=O)cc2[nH]1 + O[N+](=O)[O-] ⇌ Nc1nc2c([N+](=O)[O-])cc(C=O)cc2[nH]1 + O,-25.8,-24.5,17.9
Nc1nc2ccc(C=O)cc2[nH]1 + C#N ⇌ N#CC(O)c1ccc2nc(N)[nH]c2c1,-7.1,3.4,-2.5
Nc1nc2ccc(C=O)cc2[nH]1 + O[N+](=O)[O-] ⇌ Nc1nc2cc([N+](=O)[O-])c(C=O)cc2[nH]1 + O,-25.3,-24.0,17.6
Nc1nc2ccc(Cc3ccccc3)cc2[nH]1 + ClCl ⇌ Nc1nc2ccc(Cc3ccccc3Cl)cc2[nH]1 + Cl,-30.2,-29.3,21.5
Nc1nc2ccc(Cc3ccccc3)cc2[nH]1 + ClCl ⇌ Nc1nc2ccc(Cc3ccccc3)c(Cl)c2[nH]1 + Cl,-30.8,-29.8,21.9
Nc1nc2ccc(Cc3ccccc3)cc2[nH]1 + O[N+](=O)[O-] ⇌ Nc1nc2ccc(Cc3ccccc3)c([N+](=O)[O-])c2[nH]1 + O,-32.1,-29.6,21.7
Nc1nc2ccc(Cc3ccccc3)cc2[nH]1 + ClCl ⇌ Nc1nc2ccc(C(Cl)c3ccccc3)cc2[nH]1 + Cl,-28.6,-27.8,20.4
Nc1nc2ccccc2[nH]1 + ClCl ⇌ Nc1nc2ccc(Cl)cc2[nH]1 + Cl,-29.2,-28.8,21.1
Nc1nc2ccccc2[nH]1 + O[N+](=O)[O-] ⇌ Nc1nc2c([N+](=O)[O-])cccc2[nH]1 + O,-27.0,-25.6,18.8
Nc1nc2ccccc2[nH]1 + O[N+](=O)[O-] ⇌ Nc1nc2cccc([N+](=O)[O-])c2[nH]1 + O,-34.5,-32.8,24.0
Nc1nc2ccccc2[nH]1 + ClCl ⇌ Nc1nc2c(Cl)cccc2[nH]1 + Cl,-28.6,-28.1,20.6
O=C(O)c1ccc2nc(-c3ccccc3)[nH]c2c1 + CO ⇌ COC(=O)c1ccc2nc(-c3ccccc3)[nH]c2c1 + O,-4.8,-3.6,2.6
O=C(O)c1ccc2nc(-c3ccccc3)[nH]c2c1 + ClCl ⇌ O=C(O)c1ccc2nc(-c3ccccc3Cl)[nH]c2c1 + Cl,-28.3,-27.3,20.0
O=C(O)c1ccc2nc(-c3ccccc3)[nH]c2c1 + C ⇌ Cc1ccc2nc(-c3ccccc3)[nH]c2c1 + O=CO,11.3,8.4,-6.2
O=C(O)c1ccc2nc(-c3ccccc3)[nH]c2c1 + O[N+](=O)[O-] ⇌ O=C(O)c1cc([N+](=O)[O-])c2nc(-c3ccccc3)[nH]c2c1 + O,-25.2,-23.8,17.5
O=C(O)c1ccc2nc(C(=O)O)[nH]c2c1 + ClCl ⇌ O=C(O)c1nc2cc(Cl)c(C(=O)O)cc2[nH]1 + Cl,-22.2,-21.7,15.9
O=C(O)c1ccc2nc(C(=O)O)[nH]c2c1 + CO ⇌ COC(=O)c1nc2ccc(C(=O)O)cc2[nH]1 + O,-3.4,-2.3,1.7
O=C(O)c1ccc2nc(C(=O)O)[nH]c2c1 + C ⇌ Cc1nc2ccc(C(=O)O)cc2[nH]1 + O=CO,6.5,3.6,-2.6
O=C(O)c1ccc2nc(C(=O)O)[nH]c2c1 + ClCl ⇌ O=C(O)c1cc(Cl)c2nc(C(=O)O)[nH]c2c1 + Cl,-27.3,-26.9,19.7